**Conformers of OCCc1ccncc1Oc1cc(B(O)O)c(OC(F)(F)F)nn1 (computed, isolated molecules, atoms numbered as in the SMILES, hydrogens last, from a machine-learned potential, ±0.1 kcal/mol)**

conformer	shape	relative energy (kcal/mol)
1	H25-O1-C2-C3 65°; O1-C2-C3-C4 -69°; C2-C3-C4-C5 -80°; C8-C9-O10-C11 77°; C9-O10-C11-C12 -173°; hydrogen bond O1-H···N24 2.19 Å	0.00
2	H25-O1-C2-C3 -66°; O1-C2-C3-C4 63°; C2-C3-C4-C5 -97°; C8-C9-O10-C11 -101°; C9-O10-C11-C12 179°	1.74
3	H25-O1-C2-C3 -67°; O1-C2-C3-C4 -177°; C2-C3-C4-C5 -102°; C8-C9-O10-C11 -100°; C9-O10-C11-C12 176°	2.66
4	H25-O1-C2-C3 173°; O1-C2-C3-C4 -66°; C2-C3-C4-C5 100°; C8-C9-O10-C11 99°; C9-O10-C11-C12 -173°	8.98
5	H25-O1-C2-C3 -70°; O1-C2-C3-C4 -179°; C2-C3-C4-C5 -102°; C8-C9-O10-C11 -76°; C9-O10-C11-C12 -12°	10.48